# Enthalpies of isomers, calculated (gas phase, 298.15 K, ±0.8 kJ/mol)

## C7H12O3Si

{"isomer": "CC(=O)C[C@H](O)/C=C\\C(=O)[SiH3]", "delta_h_relative_to_the_lowest_isomer_listed_kj_per_mol": 4.0}
{"isomer": "CC(=O)C[C@H](O)/C=C/C(=O)[SiH3]", "delta_h_relative_to_the_lowest_isomer_listed_kj_per_mol": 0.0}

## C8H7F

{"isomer": "C#C/C=C/C=C\\C=C/F", "delta_h_relative_to_the_lowest_isomer_listed_kj_per_mol": 5.8}
{"isomer": "C#C/C=C/C=C\\C=C\\F", "delta_h_relative_to_the_lowest_isomer_listed_kj_per_mol": 7.5}
{"isomer": "C#C/C=C/C=C/C=C\\F", "delta_h_relative_to_the_lowest_isomer_listed_kj_per_mol": 0.0}
{"isomer": "C#C/C=C/C=C/C=C/F", "delta_h_relative_to_the_lowest_isomer_listed_kj_per_mol": 1.9}